Enthalpies of homolysis, computed (isolated molecules, 298.15 K, ±1.9 kJ/mol)

C=CCCCCC#N:

bond	radicals formed	enthalpy of homolysis (kJ/mol)
C-C	allyl radical, [CH2]C=C + [CH2]CCC#N	315
C-C	[CH2]CCC=C + [CH2]C#N	351
C-H	C=C[CH]CCCC#N + hydrogen atom, [H]	358
C-C	[CH2]CC=C + [CH2]CC#N	381
C-H	C=CCCC[CH]C#N + hydrogen atom, [H]	390
C-H	C=CC[CH]CCC#N + hydrogen atom, [H]	418
C-H	C=CCC[CH]CC#N + hydrogen atom, [H]	419
C-C	vinyl radical, [CH]=C + [CH2]CCCC#N	420
C-H	C=[C]CCCCC#N + hydrogen atom, [H]	451
C-H	[CH]=CCCCCC#N + hydrogen atom, [H]	464
C-C	[CH2]CCCC=C + [C]#N	509

C=CCCCCC=C:

bond	radicals formed	enthalpy of homolysis (kJ/mol)
C-C	allyl radical, [CH2]C=C + [CH2]CCC=C	312
C-H	C=C[CH]CCCC=C + hydrogen atom, [H]	356
C-C	[CH2]CC=C + [CH2]CC=C	374
C-H	C=CC[CH]CCC=C + hydrogen atom, [H]	415
C-C	vinyl radical, [CH]=C + [CH2]CCCC=C	419
C-H	C=[C]CCCCC=C + hydrogen atom, [H]	450
C-H	[CH]=CCCCCC=C + hydrogen atom, [H]	464

C=CCCCCCO:

bond	radicals formed	enthalpy of homolysis (kJ/mol)
C-C	allyl radical, [CH2]C=C + [CH2]CCCO	312
C-H	C=C[CH]CCCCO + hydrogen atom, [H]	358
C-C	[CH2]CCCC=C + [CH2]O	360
C-C	[CH2]CC=C + [CH2]CCO	373
C-C	[CH2]CCC=C + [CH2]CO	373
C-O	[CH2]CCCCC=C + hydroxyl radical, [OH]	393
C-H	C=CCCCC[CH]O + hydrogen atom, [H]	397
C-H	C=CCC[CH]CCO + hydrogen atom, [H]	412
C-H	C=CCCC[CH]CO + hydrogen atom, [H]	415
C-H	C=CC[CH]CCCO + hydrogen atom, [H]	416
C-C	vinyl radical, [CH]=C + [CH2]CCCCO	419
O-H	C=CCCCCC[O] + hydrogen atom, [H]	437
C-H	C=[C]CCCCCO + hydrogen atom, [H]	450
C-H	[CH]=CCCCCCO + hydrogen atom, [H]	466